## Bonds broken and formed (computed, gas phase, 298.15 K, bond dissociation enthalpies in kJ/mol, from a machine-learned potential, ±2 kJ/mol)

CP(C)CSSCS(C)(=O)=O + CCl → CSSCP(C)C + CS(=O)(=O)CCl
Broken: S-C in CP(C)CSSCS(C)(=O)=O 258, C-Cl in CCl 350
Formed: S-C in CSSCP(C)C 245, C-Cl in CS(=O)(=O)CCl 345
ΔH = 608 - 590 = 18 kJ/mol

CSCSSCOc1ccccc1 + ClCl → CSCSSCOc1cccc(Cl)c1 + Cl
Broken: C-H in CSCSSCOc1ccccc1 471, Cl-Cl in ClCl 242
Formed: C-Cl in CSCSSCOc1cccc(Cl)c1 401, H-Cl in Cl 431
ΔH = 713 - 832 = -119 kJ/mol

CSSCB(O)O + C → CSCB(O)O + CS
Broken: S-S in CSSCB(O)O 268, C-H in C 438
Formed: S-C in CSCB(O)O 307, S-H in CS 360
ΔH = 706 - 667 = 39 kJ/mol

CSSCBr + C → CBr + CSSC
Broken: Br-C in CSSCBr 267, C-H in C 438
Formed: Br-C in CBr 294, C-H in CSSC 398
ΔH = 705 - 692 = 13 kJ/mol